Enthalpies of homolysis of CC(=O)NCC=CCO, calculated (gas phase, 298.15 K, machine-learned potential, ±2 kJ/mol):

bond	radicals formed	enthalpy of homolysis (kJ/mol)
C-H	CC(=O)NCC=C[CH]O + hydrogen atom, [H]	326.6
C-H	CC(=O)N[CH]C=CCO + hydrogen atom, [H]	331.6
C-O	[CH2]C=CCNC(C)=O + hydroxyl radical, [OH]	341.2
C-N	CC([NH])=O + [CH2]C=CCO	346.2
C-C	methyl radical, [CH3] + O=[C]NCC=CCO	376.7
C-C	[CH2]NC(C)=O + [CH]=CCO	404.0
C-H	[CH2]C(=O)NCC=CCO + hydrogen atom, [H]	412.3
C-N	acetyl radical, C[C]=O + [NH]CC=CCO	412.4
C-C	[CH]=CCNC(C)=O + [CH2]O	417.6
C-H	CC(=O)NCC=[C]CO + hydrogen atom, [H]	447.0
C-H	CC(=O)NC[C]=CCO + hydrogen atom, [H]	448.0
O-H	CC(=O)NCC=CC[O] + hydrogen atom, [H]	450.3
N-H	CC(=O)[N]CC=CCO + hydrogen atom, [H]	457.2